Reaction enthalpies from bond strengths, computed (isolated molecules, 298.15 K, bond dissociation enthalpies in kJ/mol, ±2 kJ/mol)

C=CC[SiH2]OC + ammonia, N -> CON + C=CC[SiH3]; broken O-Si in C=CC[SiH2]OC 482, N-H in ammonia, N 449; formed O-N in CON 231, Si-H in C=CC[SiH3] 388; ΔH 931 - 619 = 312 kJ/mol

CC(=O)CC=CC(F)F + chloromethane, CCl -> CC(F)F + CC(=O)CC=CCl; broken C-C in CC(=O)CC=CC(F)F 441, C-Cl in chloromethane, CCl 350; formed C-C in CC(F)F 406, C-Cl in CC(=O)CC=CCl 402; ΔH 791 - 808 = -17 kJ/mol